**Bond strengths, computed (gas phase, 298.15 K, from a machine-learned potential, ±0.02 eV)**

ON=CC1CCC(C(F)F)C1

bond	radicals formed	bond dissociation enthalpy (eV)
N-O	[OH] + [N]=CC1CCC(C(F)F)C1	2.669
C-C	[CH]=NO + FC(F)C1C[CH]CC1	4.089
C-C	ON=CC1C[CH]CC1 + F[CH]F	4.078
C-F	ON=CC1CCC([CH]F)C1 + [F]	5.291
O-H	[O]N=CC1CCC(C(F)F)C1 + [H]	3.719
C-H	ON=[C]C1CCC(C(F)F)C1 + [H]	4.508
C-H	ON=C[C]1CCC(C(F)F)C1 + [H]	3.559
C-H	ON=CC1[CH]CC(C(F)F)C1 + [H]	4.263
C-H	ON=CC1C[CH]C(C(F)F)C1 + [H]	4.263
C-H	ON=CC1CC[C](C(F)F)C1 + [H]	4.228
C-H	ON=CC1CCC([C](F)F)C1 + [H]	4.402
C-H	ON=CC1[CH]C(C(F)F)CC1 + [H]	4.273

ON=CC1CCC(S)O1

bond	radicals formed	bond dissociation enthalpy (eV)
N-O	[OH] + [N]=CC1CCC(S)O1	2.693
C-C	[CH]=NO + SC1CC[CH]O1	4.017
C-S	ON=CC1CC[CH]O1 + [SH]	3.103
O-H	[O]N=CC1CCC(S)O1 + [H]	3.681
C-H	ON=[C]C1CCC(S)O1 + [H]	4.610
C-H	ON=C[C]1CCC(S)O1 + [H]	3.433
C-H	ON=CC1[CH]CC(S)O1 + [H]	4.283
C-H	ON=CC1C[CH]C(S)O1 + [H]	4.244
C-H	ON=CC1CC[C](S)O1 + [H]	4.011
S-H	ON=CC1CCC([S])O1 + [H]	3.830

ON=CC1CCC2CC12

bond	radicals formed	bond dissociation enthalpy (eV)
N-O	[OH] + [N]=CC1CCC2CC12	2.666
C-C	[CH]=NO + [CH]1CCC2CC12	4.096
O-H	[O]N=CC1CCC2CC12 + [H]	3.692
C-H	ON=[C]C1CCC2CC12 + [H]	4.528
C-H	ON=C[C]1CCC2CC12 + [H]	3.537
C-H	ON=CC1[CH]CC2CC12 + [H]	4.257
C-H	ON=CC1C[CH]C2CC21 + [H]	4.207
C-H	ON=CC1CC[C]2CC21 + [H]	4.743
C-H	ON=CC1CCC2[CH]C21 + [H]	4.646
C-H	ON=CC1CCC2C[C]12 + [H]	4.763

ON=CC1CCCC1O

bond	radicals formed	bond dissociation enthalpy (eV)
N-O	[OH] + [N]=CC1CCCC1O	2.679
C-C	[CH]=NO + OC1[CH]CCC1	4.152
C-O	ON=CC1[CH]CCC1 + [OH]	4.135
O-H	[O]N=CC1CCCC1O + [H]	3.722
C-H	ON=[C]C1CCCC1O + [H]	4.487
C-H	ON=C[C]1CCCC1O + [H]	3.574
C-H	ON=CC1[CH]CCC1O + [H]	4.229
C-H	ON=CC1C[CH]CC1O + [H]	4.205
C-H	ON=CC1CC[CH]C1O + [H]	4.274
C-H	ON=CC1CCC[C]1O + [H]	4.017
O-H	[O]C1CCCC1C=NO + [H]	4.611